Calculated positions (Å), a relaxed molecule. Atoms in the order of the SMILES, hydrogens last

34
C14H19N
C -1.27 2.63 -1.48
C -2.22 1.67 -0.77
C -3.12 2.46 0.18
C -3.07 0.93 -1.79
C -1.42 0.69 0.03
C -1.30 -0.65 0.06
C -0.29 -0.66 1.19
C 1.06 -1.25 0.91
C 1.74 -1.98 1.89
C 3.01 -2.50 1.65
C 3.64 -2.30 0.42
N 4.94 -2.77 0.20
C 2.97 -1.57 -0.56
C 1.70 -1.06 -0.31
C -0.40 0.91 1.14
H -0.64 3.16 -0.76
H -0.62 2.09 -2.17
H -1.84 3.37 -2.05
H -2.53 2.99 0.93
H -3.81 1.80 0.70
H -3.71 3.20 -0.38
H -3.76 0.23 -1.30
H -3.66 1.63 -2.38
H -2.45 0.36 -2.48
H -1.76 -1.45 -0.51
H -0.68 -1.07 2.12
H 1.27 -2.15 2.84
H 3.51 -3.06 2.43
H 5.15 -2.94 -0.77
H 5.18 -3.57 0.76
H 3.44 -1.40 -1.52
H 1.20 -0.50 -1.09
H -0.78 1.37 2.05
H 0.52 1.39 0.84

SMILES: CC(C)(C)C1=C[C@@H](c2ccc(N)cc2)C1